**Vibrations (calculated, isolated molecules, harmonic)**

C[Si](C)(C)C1CCCCCCC1, C11H24Si:

Vibrational wavenumbers, cm⁻¹: 41, 56, 101, 129, 135, 155, 157, 168, 187, 193, 195, 220, 237, 271, 287, 314, 338, 379, 433, 467, 510, 623, 676, 683, 696, 700, 723, 751, 764, 765, 829, 831, 844, 860, 862, 886, 923, 954, 964, 1001, 1012, 1058, 1096, 1115, 1137, 1141, 1145, 1187, 1209, 1255, 1264, 1285, 1286, 1287, 1294, 1315, 1325, 1336, 1357, 1373, 1376, 1393, 1397, 1403, 1409, 1458, 1460, 1461, 1470, 1471, 1478, 1486, 1487, 1489, 1491, 1497, 1510, 1521, 2990, 3003, 3006, 3012, 3018, 3025, 3025, 3026, 3028, 3042, 3043, 3046, 3049, 3056, 3061, 3068, 3083, 3089, 3104, 3106, 3107, 3110, 3111, 3112
Zero-point energy: 206.4 kcal/mol
Entropy at 298.15 K (vibrations below 60 cm^-1 counted as 60): 516.6 J/(mol K)
Rotational constants (GHz): 1.345, 0.463, 0.409

C[Si](C)(C)[C@@H]1CCCCCC[C@@H]1Cl, C11H23ClSi:

Vibrational wavenumbers, cm⁻¹: 38, 58, 92, 109, 126, 131, 167, 169, 175, 184, 195, 207, 221, 223, 270, 287, 322, 338, 349, 402, 453, 490, 577, 620, 657, 679, 698, 700, 710, 737, 756, 763, 803, 834, 858, 865, 880, 887, 897, 914, 990, 1010, 1014, 1041, 1108, 1126, 1133, 1149, 1159, 1176, 1229, 1239, 1269, 1280, 1285, 1287, 1294, 1294, 1308, 1329, 1365, 1377, 1382, 1384, 1392, 1401, 1403, 1457, 1460, 1462, 1469, 1472, 1478, 1487, 1489, 1493, 1494, 1508, 1525, 2999, 3016, 3019, 3020, 3022, 3023, 3026, 3030, 3038, 3048, 3055, 3065, 3068, 3071, 3075, 3083, 3097, 3104, 3104, 3105, 3107, 3110, 3136
Zero-point energy: 200.8 kcal/mol
Entropy at 298.15 K (vibrations below 60 cm^-1 counted as 60): 538.3 J/(mol K)
Rotational constants (GHz): 0.755, 0.492, 0.371

C[Si](C)(C)[C@@H]1CCCCCC[C@H]1Cl, C11H23ClSi:

Vibrational wavenumbers, cm⁻¹: 22, 52, 94, 126, 133, 147, 159, 174, 184, 209, 214, 222, 235, 251, 256, 276, 326, 356, 383, 399, 433, 474, 571, 622, 680, 687, 696, 702, 720, 748, 768, 781, 801, 834, 841, 862, 866, 874, 897, 916, 993, 1001, 1014, 1038, 1090, 1115, 1129, 1143, 1172, 1176, 1219, 1231, 1266, 1283, 1289, 1290, 1296, 1298, 1318, 1328, 1365, 1380, 1384, 1395, 1401, 1411, 1418, 1456, 1457, 1461, 1469, 1472, 1477, 1478, 1488, 1491, 1499, 1511, 1515, 3009, 3018, 3024, 3025, 3026, 3027, 3028, 3036, 3039, 3048, 3054, 3056, 3062, 3069, 3076, 3084, 3093, 3103, 3104, 3108, 3112, 3114, 3129
Zero-point energy: 201.1 kcal/mol
Entropy at 298.15 K (vibrations below 60 cm^-1 counted as 60): 531.9 J/(mol K)
Rotational constants (GHz): 0.796, 0.477, 0.358

C[Si](C)(C)[C@@H]1CCCCCSC1, C10H22SSi:

Vibrational wavenumbers, cm⁻¹: 46, 64, 106, 141, 156, 157, 159, 173, 187, 203, 208, 219, 239, 252, 263, 302, 319, 365, 427, 444, 554, 602, 646, 667, 677, 696, 699, 730, 750, 768, 776, 789, 840, 854, 861, 866, 884, 892, 949, 969, 1038, 1048, 1061, 1111, 1143, 1150, 1165, 1211, 1240, 1256, 1274, 1287, 1288, 1295, 1298, 1324, 1336, 1357, 1365, 1388, 1398, 1411, 1458, 1460, 1461, 1462, 1466, 1470, 1472, 1478, 1485, 1494, 1500, 1514, 2982, 3017, 3025, 3025, 3026, 3026, 3028, 3032, 3040, 3053, 3054, 3066, 3074, 3078, 3091, 3101, 3105, 3107, 3108, 3109, 3112, 3118
Zero-point energy: 189.3 kcal/mol
Entropy at 298.15 K (vibrations below 60 cm^-1 counted as 60): 517.7 J/(mol K)
Rotational constants (GHz): 1.095, 0.471, 0.402

C[Si](C)(C)[C@@H]1CCCCOC1, C9H20OSi:

Vibrational wavenumbers, cm⁻¹: 29, 68, 111, 143, 151, 158, 166, 172, 189, 202, 210, 249, 277, 304, 345, 379, 387, 460, 564, 629, 676, 695, 699, 724, 762, 782, 790, 824, 858, 860, 870, 885, 911, 922, 980, 1011, 1052, 1083, 1099, 1136, 1170, 1184, 1242, 1251, 1277, 1287, 1288, 1296, 1310, 1335, 1353, 1369, 1387, 1397, 1406, 1418, 1459, 1460, 1462, 1471, 1472, 1478, 1487, 1490, 1496, 1509, 1518, 2988, 2991, 2997, 3005, 3025, 3026, 3026, 3030, 3032, 3060, 3067, 3069, 3078, 3092, 3106, 3106, 3108, 3109, 3112, 3113
Zero-point energy: 173.3 kcal/mol
Entropy at 298.15 K (vibrations below 60 cm^-1 counted as 60): 490.1 J/(mol K)
Rotational constants (GHz): 1.612, 0.566, 0.503

C[Si](C)(C)[C@@H]1CCCCS1, C8H18SSi:

Vibrational wavenumbers, cm⁻¹: 26, 75, 109, 144, 150, 158, 166, 185, 195, 202, 221, 265, 305, 323, 380, 398, 486, 614, 650, 679, 693, 701, 706, 751, 765, 785, 830, 846, 862, 867, 879, 895, 965, 979, 1036, 1068, 1102, 1125, 1144, 1196, 1254, 1286, 1289, 1293, 1295, 1300, 1334, 1374, 1381, 1393, 1456, 1459, 1460, 1468, 1468, 1470, 1476, 1479, 1486, 1496, 2985, 3014, 3017, 3027, 3028, 3028, 3028, 3034, 3063, 3070, 3079, 3102, 3107, 3109, 3110, 3113, 3116, 3119
Zero-point energy: 153.0 kcal/mol
Entropy at 298.15 K (vibrations below 60 cm^-1 counted as 60): 479.4 J/(mol K)
Rotational constants (GHz): 1.601, 0.644, 0.552